Vibrations, computed (isolated molecules, harmonic)

CC(=O)N(C)C, C4H9NO:

Vibrational wavenumbers, cm⁻¹: 45, 93, 146, 188, 237, 325, 402, 466, 593, 595, 743, 978, 1034, 1056, 1087, 1134, 1181, 1214, 1312, 1391, 1435, 1453, 1470, 1487, 1496, 1508, 1514, 1516, 1556, 1726, 3017, 3024, 3052, 3075, 3084, 3124, 3173, 3175, 3178
Zero-point energy: 343 kJ/mol
Entropy at 298.15 K (vibrations below 60 cm^-1 counted as 60): 358.0 J/(mol K)
Rotational constants (GHz): 4.948, 3.446, 2.113

CC(=O)NC(=O)CB(O)O, C4H8BNO4:

Vibrational wavenumbers, cm⁻¹: 30, 55, 86, 127, 158, 199, 256, 292, 361, 404, 426, 487, 550, 564, 597, 626, 700, 762, 784, 803, 856, 889, 994, 1035, 1050, 1068, 1119, 1137, 1176, 1291, 1310, 1391, 1418, 1441, 1460, 1469, 1481, 1514, 1743, 1788, 3034, 3071, 3112, 3148, 3181, 3610, 3680, 3852
Zero-point energy: 362 kJ/mol
Entropy at 298.15 K (vibrations below 60 cm^-1 counted as 60): 426.5 J/(mol K)
Rotational constants (GHz): 3.365, 0.606, 0.532

CC(=O)NC(=O)CC#N, C5H6N2O2:

Vibrational wavenumbers, cm⁻¹: 34, 67, 111, 124, 200, 224, 340, 341, 393, 522, 541, 546, 602, 653, 719, 846, 949, 962, 992, 1050, 1067, 1228, 1237, 1290, 1316, 1418, 1451, 1460, 1481, 1530, 1781, 1799, 2299, 3070, 3085, 3133, 3147, 3182, 3567
Zero-point energy: 292 kJ/mol
Entropy at 298.15 K (vibrations below 60 cm^-1 counted as 60): 400.9 J/(mol K)
Rotational constants (GHz): 2.707, 1.111, 0.796

CC(=O)NC(=O)COC(C)=O, C6H9NO4:

Vibrational wavenumbers, cm⁻¹: 20, 43, 63, 81, 90, 122, 180, 194, 215, 246, 355, 403, 479, 555, 559, 595, 610, 616, 692, 738, 846, 937, 994, 1013, 1024, 1048, 1068, 1074, 1104, 1241, 1261, 1265, 1303, 1380, 1416, 1419, 1459, 1481, 1481, 1488, 1489, 1528, 1779, 1793, 1820, 3068, 3070, 3084, 3136, 3143, 3145, 3182, 3185, 3598
Zero-point energy: 408 kJ/mol
Entropy at 298.15 K (vibrations below 60 cm^-1 counted as 60): 464.2 J/(mol K)
Rotational constants (GHz): 2.249, 0.534, 0.435

CC(=O)NC(=O)Cc1ccc(Cl)cc1, C10H10ClNO2:

Vibrational wavenumbers, cm⁻¹: 18, 32, 40, 69, 116, 131, 195, 204, 247, 303, 332, 360, 399, 415, 442, 519, 536, 551, 594, 643, 658, 695, 716, 745, 830, 840, 846, 876, 940, 966, 986, 991, 1037, 1046, 1067, 1121, 1122, 1182, 1198, 1229, 1232, 1302, 1312, 1328, 1340, 1418, 1439, 1459, 1467, 1480, 1513, 1533, 1620, 1648, 1772, 1786, 3057, 3070, 3121, 3146, 3177, 3180, 3180, 3214, 3215, 3576
Zero-point energy: 483 kJ/mol
Entropy at 298.15 K (vibrations below 60 cm^-1 counted as 60): 486.7 J/(mol K)
Rotational constants (GHz): 1.206, 0.281, 0.250

CC(=O)NC(=O)Cc1ccc(F)cc1, C10H10FNO2:

Vibrational wavenumbers, cm⁻¹: 17, 33, 47, 70, 120, 148, 193, 214, 294, 325, 359, 406, 420, 424, 486, 537, 542, 572, 599, 645, 655, 716, 736, 795, 836, 844, 851, 880, 939, 960, 980, 990, 1036, 1046, 1067, 1112, 1179, 1186, 1226, 1232, 1270, 1303, 1320, 1330, 1340, 1418, 1450, 1459, 1466, 1480, 1513, 1555, 1642, 1660, 1772, 1786, 3058, 3070, 3119, 3147, 3179, 3179, 3182, 3218, 3219, 3578
Zero-point energy: 487 kJ/mol
Entropy at 298.15 K (vibrations below 60 cm^-1 counted as 60): 477.0 J/(mol K)
Rotational constants (GHz): 1.295, 0.355, 0.311